Geometry and vibrations, computed (gas phase, Å, at the energy minimum)

**COC(=O)c1cc(F)n[nH]1, C5H5FN2O2**

15
COC(=O)c1cc(F)n[nH]1
O -0.618 0.946 -1.092
H 0.712 -2.448 0.533
H -1.422 2.133 -2.507
H -2.062 0.465 -2.505
N 1.210 -1.518 2.284
C -1.174 1.084 -2.408
O -0.344 -1.251 -1.515
C 0.307 -0.384 0.573
N 0.730 -1.578 1.035
C 0.517 0.538 1.581
H 0.301 1.589 1.574
F 1.458 0.178 3.788
C -0.246 -0.296 -0.783
C 1.075 -0.244 2.598
H -0.445 0.786 -3.156

Harmonic vibrations (cm^-1): 82, 100, 122, 150, 201, 311, 368, 368, 414, 537, 556, 662, 691, 710, 782, 822, 824, 982, 1007, 1051, 1136, 1186, 1221, 1222, 1260, 1350, 1437, 1482, 1498, 1508, 1512, 1541, 1612, 1781, 3071, 3156, 3189, 3298, 3668
Zero-point energy: 67.0 kcal/mol
Entropy at 298.15 K (vibrations below 60 cm^-1 counted as 60): 390.3 J/(mol K)
Rotational constants (GHz): 3.886, 0.732, 0.618

**COC(=O)c1cc(OC(C)=O)n[nH]1, C7H8N2O4**

21
COC(=O)c1cc(OC(C)=O)n[nH]1
C -0.492 -0.443 4.501
H -0.587 0.590 4.828
C -0.124 -0.477 3.050
H 1.302 -0.819 -4.523
O -0.547 0.696 -3.470
C -0.434 0.352 -1.144
H -2.327 1.129 -1.630
O 1.341 -0.136 -2.562
C 0.093 0.329 -2.512
H 2.899 -0.585 -3.756
H 1.056 -0.410 0.299
C 1.902 -0.180 -3.881
N -1.687 0.799 -0.930
H 0.272 -0.952 5.076
C 0.087 -0.008 0.085
H -1.457 -0.925 4.644
O 0.852 -0.989 2.579
C -0.969 0.276 0.968
O -1.078 0.170 2.327
N -2.042 0.764 0.357
H 1.941 0.820 -4.305

Harmonic vibrations (cm^-1): 8, 56, 81, 84, 88, 114, 153, 186, 210, 304, 313, 373, 385, 413, 525, 569, 594, 615, 662, 703, 763, 789, 823, 848, 942, 986, 1003, 1039, 1057, 1072, 1135, 1186, 1220, 1227, 1254, 1274, 1350, 1410, 1427, 1480, 1482, 1487, 1488, 1498, 1508, 1521, 1601, 1775, 1822, 3069, 3069, 3144, 3153, 3186, 3188, 3329, 3666
Zero-point energy: 98.2 kcal/mol
Entropy at 298.15 K (vibrations below 60 cm^-1 counted as 60): 475.5 J/(mol K)
Rotational constants (GHz): 2.005, 0.385, 0.325